Computed conformers (isolated molecules, atoms numbered as in the SMILES, hydrogens last, from a machine-learned potential, ±0.4 kJ/mol):

CC(C)[C@H]1CC[C@](F)(Oc2conn2)[C@](/C=N/O)([Si](C)(C)C)C1

conformer: shape, ΔE (kJ/mol)
1: C1-C2-C4-C5 -69°; C6-C7-O9-C10 50°; C7-O9-C10-C11 77°; C7-C15-C16-N17 145°; C16-N17-O18-H38 178°; C2 on C4 equatorial; F8 on C7 axial; O9 on C7 equatorial; C16 on C15 equatorial; Si19 on C15 axial, 0.00
2: C1-C2-C4-C5 68°; C6-C7-O9-C10 52°; C7-O9-C10-C11 76°; C7-C15-C16-N17 145°; C16-N17-O18-H38 178°; C2 on C4 equatorial; F8 on C7 axial; O9 on C7 equatorial; C16 on C15 equatorial; Si19 on C15 axial, 1.01
3: C1-C2-C4-C5 178°; C6-C7-O9-C10 58°; C7-O9-C10-C11 72°; C7-C15-C16-N17 -18°; C16-N17-O18-H38 -179°; C2 on C4 equatorial; F8 on C7 axial; O9 on C7 equatorial; C16 on C15 equatorial; Si19 on C15 axial, 18.12
4: C1-C2-C4-C5 165°; C6-C7-O9-C10 57°; C7-O9-C10-C11 74°; C7-C15-C16-N17 -19°; C16-N17-O18-H38 -179°; C2 on C4 equatorial; F8 on C7 axial; O9 on C7 equatorial; C16 on C15 equatorial; Si19 on C15 axial, 18.22

CC(C)[C@H]1CC[C@](F)(Oc2conn2)[C@@](/C=N/O)([Si](C)(C)C)C1

1: C1-C2-C4-C5 178°; C6-C7-O9-C10 52°; C7-O9-C10-C11 74°; C7-C15-C16-N17 -145°; C16-N17-O18-H38 -179°; C2 on C4 equatorial; F8 on C7 axial; O9 on C7 equatorial; C16 on C15 axial; Si19 on C15 equatorial, 0.00
2: C1-C2-C4-C5 -70°; C6-C7-O9-C10 52°; C7-O9-C10-C11 72°; C7-C15-C16-N17 -146°; C16-N17-O18-H38 -179°; C2 on C4 equatorial; F8 on C7 axial; O9 on C7 equatorial; C16 on C15 axial; Si19 on C15 equatorial, 0.67
3: C1-C2-C4-C5 68°; C6-C7-O9-C10 51°; C7-O9-C10-C11 74°; C7-C15-C16-N17 -146°; C16-N17-O18-H38 -179°; C2 on C4 equatorial; F8 on C7 axial; O9 on C7 equatorial; C16 on C15 axial; Si19 on C15 equatorial, 1.06
4: C1-C2-C4-C5 165°; C6-C7-O9-C10 64°; C7-O9-C10-C11 -98°; C7-C15-C16-N17 -139°; C16-N17-O18-H38 180°; C2 on C4 equatorial; F8 on C7 axial; O9 on C7 equatorial; C16 on C15 axial; Si19 on C15 equatorial, 9.19
5: C1-C2-C4-C5 67°; C6-C7-O9-C10 65°; C7-O9-C10-C11 -98°; C7-C15-C16-N17 -138°; C16-N17-O18-H38 180°; C2 on C4 equatorial; F8 on C7 axial; O9 on C7 equatorial; C16 on C15 axial; Si19 on C15 equatorial, 9.51

CC(C)[C@H]1CC[C@](F)(Oc2conn2)[C@@](/C=N\O)([Si](C)(C)C)C1

1: C1-C2-C4-C5 -60°; C6-C7-O9-C10 53°; C7-O9-C10-C11 72°; C7-C15-C16-N17 -154°; C16-N17-O18-H38 179°; C2 on C4 equatorial; F8 on C7 axial; O9 on C7 equatorial; C16 on C15 axial; Si19 on C15 equatorial, 0.00
2: C1-C2-C4-C5 -60°; C6-C7-O9-C10 53°; C7-O9-C10-C11 74°; C7-C15-C16-N17 -151°; C16-N17-O18-H38 180°; C2 on C4 equatorial; F8 on C7 axial; O9 on C7 equatorial; C16 on C15 axial; Si19 on C15 equatorial, 1.00
3: C1-C2-C4-C5 176°; C6-C7-O9-C10 63°; C7-O9-C10-C11 -100°; C7-C15-C16-N17 -154°; C16-N17-O18-H38 180°; C2 on C4 equatorial; F8 on C7 axial; O9 on C7 equatorial; C16 on C15 axial; Si19 on C15 equatorial, 6.28
4: C1-C2-C4-C5 65°; C6-C7-O9-C10 64°; C7-O9-C10-C11 -98°; C7-C15-C16-N17 -153°; C16-N17-O18-H38 180°; C2 on C4 equatorial; F8 on C7 axial; O9 on C7 equatorial; C16 on C15 axial; Si19 on C15 equatorial, 7.00

CC(C)[C@H]1CC[C@H](N(O)C(=O)O)CC[C@H]1/C=N/OC(=O)OC(=O)O

1: C1-C2-C4-C5 49°; C6-C7-N8-O9 -59°; C7-N8-O9-H38 -152°; C7-N8-C10-O11 152°; N8-C10-O12-H39 -176°; hydrogen bond O9-H···O11 1.94 Å, 0.00
2: C1-C2-C4-C5 -170°; C6-C7-N8-O9 -69°; C7-N8-O9-H38 103°; C7-N8-C10-O11 -34°; N8-C10-O12-H39 -9°; hydrogen bond O12-H···O9 1.91 Å, 3.64
3: C1-C2-C4-C5 -58°; C6-C7-N8-O9 -56°; C7-N8-O9-H38 -107°; C7-N8-C10-O11 36°; N8-C10-O12-H39 10°; hydrogen bond O12-H···O9 1.91 Å, 5.16
4: C1-C2-C4-C5 56°; C6-C7-N8-O9 -64°; C7-N8-O9-H38 150°; C7-N8-C10-O11 -150°; N8-C10-O12-H39 176°; hydrogen bond O9-H···O11 1.94 Å, 5.69
5: C1-C2-C4-C5 79°; C6-C7-N8-O9 -63°; C7-N8-O9-H38 -99°; C7-N8-C10-O11 -21°; N8-C10-O12-H39 177°, 6.19

CC(C)[C@H]1CC[C@H](N(O)C(=O)O)CC[C@@H]1/C=N/OC(=O)OC(=O)O

1: C1-C2-C4-C5 -59°; C6-C7-N8-O9 155°; C7-N8-O9-H38 -120°; C7-N8-C10-O11 26°; N8-C10-O12-H39 -177°; hydrogen bond O24-H···O11 1.73 Å, 0.00
2: C1-C2-C4-C5 66°; C6-C7-N8-O9 -68°; C7-N8-O9-H38 153°; C7-N8-C10-O11 -152°; N8-C10-O12-H39 175°; hydrogen bond O9-H···O11 1.94 Å, 17.44
3: C1-C2-C4-C5 -67°; C6-C7-N8-O9 -59°; C7-N8-O9-H38 -152°; C7-N8-C10-O11 151°; N8-C10-O12-H39 -176°; hydrogen bond O9-H···O11 1.95 Å, 20.28
4: C1-C2-C4-C5 64°; C6-C7-N8-O9 -69°; C7-N8-O9-H38 154°; C7-N8-C10-O11 -152°; N8-C10-O12-H39 175°; hydrogen bond O9-H···O11 1.94 Å, 25.05

CC(C)[C@H]1CC[C@@H](N(O)C(=O)O)CC[C@H]1/C=N\OC(=O)OC(=O)O

1: C1-C2-C4-C5 92°; C6-C7-N8-O9 55°; C7-N8-O9-H38 144°; C7-N8-C10-O11 -144°; N8-C10-O12-H39 -170°; hydrogen bond O9-H···O11 1.95 Å, 0.00
2: C1-C2-C4-C5 -69°; C6-C7-N8-O9 95°; C7-N8-O9-H38 164°; C7-N8-C10-O11 -165°; N8-C10-O12-H39 179°; hydrogen bond O9-H···O11 1.93 Å, 0.83
3: C1-C2-C4-C5 177°; C6-C7-N8-O9 59°; C7-N8-O9-H38 122°; C7-N8-C10-O11 -24°; N8-C10-O12-H39 176°, 3.46
4: C1-C2-C4-C5 -62°; C6-C7-N8-O9 -77°; C7-N8-O9-H38 152°; C7-N8-C10-O11 -150°; N8-C10-O12-H39 175°; hydrogen bond O9-H···O11 1.94 Å, 4.95
5: C1-C2-C4-C5 55°; C6-C7-N8-O9 64°; C7-N8-O9-H38 -148°; C7-N8-C10-O11 148°; N8-C10-O12-H39 -176°; hydrogen bond O9-H···O11 1.94 Å, 5.34